(BeO)8 clusters by shape (±1.7 kJ/mol), calculated:

shape,neighbours per atom,length × width × height (Å),energy above the lowest (kJ/mol)
hollow cage,3.0,4.1 × 2.9 × 2.9,0
stack of 2 rings of 8 atoms,3.0,3.7 × 3.7 × 1.9,37

Lowest (Å):
16
Be8O8
O      -2.088      0.668     -0.167
O       2.362      0.601     -0.704
O      -0.060      0.446     -1.991
Be      2.135     -0.970     -0.503
O       1.387     -0.963      0.849
O       0.080      1.426      0.562
Be     -0.743      1.115     -0.802
Be     -1.867     -0.825      0.142
O       1.532     -1.359     -1.866
Be     -1.167      0.719      1.140
O      -1.235     -0.747      1.609
Be      1.375      0.621      0.496
Be      0.006     -1.144     -1.668
O      -0.834     -1.747     -0.546
Be      1.469      0.239     -1.905
Be     -0.066     -1.431      0.848